## Calculated isomers of C11H12O3 (isolated molecules, 298.15 K, ±3 kJ/mol)

isomer                    ΔH relative to the lowest isomer listed (kJ/mol)
C=Cc1cccc(C(=O)OCOC)c1    97
CC(=O)Oc1cccc(/C=C/CO)c1  74
COC(=O)c1cccc(/C=C/CO)c1  72
COC/C=C/c1cccc(C(=O)O)c1  71
C=Cc1cccc(C(=O)OCCO)c1    67
COC(=O)C/C=C/c1cccc(O)c1  59
CC(=O)OC/C=C/c1cccc(O)c1  48
CC(=O)COC(=O)c1cccc(C)c1  0